Distorted molecules: computed positions (Å) and forces (kJ/mol/Å, ±0.9); atoms in the order of the SMILES, hydrogens last

CC(=O)NC1=CCC[C@H]1S:

Energy above the relaxed shape: 691.1 kJ/mol

C1: at (-0.294, -1.709, -3.278); force (1471.9, 1584.0, -315.2)
C2: at (0.184, -1.287, -1.880); force (565.3, -308.3, 585.5)
O3: at (1.131, -2.028, -1.307); force (-301.6, 214.9, -285.6)
N4: at (-0.298, -0.351, -0.945); force (-326.6, 41.6, -429.2)
C5: at (-0.110, -0.021, 0.418); force (8.3, 126.6, -274.4)
C6: at (0.946, -0.299, 1.193); force (-87.5, -576.9, -981.8)
C7: at (1.008, 0.396, 2.254); force (22.9, 578.2, 1133.7)
C8: at (-0.405, 1.106, 2.245); force (-131.6, -120.9, 438.1)
C9: at (-0.904, 1.268, 0.873); force (-260.8, -645.6, 36.1)
S10: at (-0.577, 2.649, -0.046); force (60.9, 209.1, -122.6)
H11: at (-0.843, -2.252, -3.044); force (-1473.4, -1553.0, 486.6)
H12: at (-0.730, -0.859, -3.670); force (-134.7, 152.9, -117.8)
H13: at (0.546, -1.918, -3.913); force (18.5, -75.0, 26.2)
H14: at (-1.085, 0.178, -1.429); force (124.7, -46.2, 143.3)
H15: at (1.548, -1.056, 0.759); force (103.4, -55.7, 22.4)
H16: at (1.056, -0.311, 3.235); force (21.8, 182.8, -168.8)
H17: at (1.828, 1.257, 2.371); force (-120.6, -193.6, -30.0)
H18: at (-1.184, 0.546, 2.975); force (159.0, 22.8, -204.9)
H19: at (-0.408, 1.943, 2.850); force (45.9, 243.6, 66.3)
H20: at (-2.100, 0.795, 0.810); force (292.5, 219.7, -5.8)
H21: at (0.783, 2.555, 0.017); force (-58.3, -1.0, -2.2)

O=C(O)C[C@H](O)CC(=O)CC1CC1:

Energy above the relaxed shape: 524.0 kJ/mol

O1: at (-1.073, -1.843, -1.994); force (407.8, -274.1, 82.2)
C2: at (-0.224, -2.837, -1.730); force (-725.6, 710.9, -21.9)
O3: at (-0.671, -3.970, -2.003); force (-269.6, -518.8, -271.5)
C4: at (0.982, -2.731, -0.964); force (83.3, 865.9, -1172.3)
C5: at (1.270, -1.230, -0.650); force (480.4, -504.1, 205.1)
O6: at (2.836, -1.399, -0.182); force (-401.1, -770.3, -367.4)
C7: at (0.588, -0.814, 0.546); force (-50.6, 100.8, 225.5)
C8: at (0.965, 0.579, 0.980); force (190.1, 280.5, -71.9)
O9: at (2.087, 1.115, 0.618); force (-427.1, -185.2, 156.9)
C10: at (-0.134, 1.416, 1.825); force (91.8, -143.6, -322.9)
C11: at (-1.306, 1.852, 0.884); force (431.0, -229.5, -82.1)
C12: at (-1.858, 3.101, 1.159); force (-95.2, 146.7, -333.6)
C13: at (-0.864, 3.001, -0.063); force (-192.2, -24.8, -207.3)
H14: at (-1.579, -3.978, -2.583); force (317.3, 81.2, 215.4)
H15: at (1.596, -3.120, -1.796); force (116.6, 16.9, 98.1)
H16: at (0.985, -3.229, -0.240); force (32.4, -742.4, 1040.0)
H17: at (1.364, -0.602, -1.445); force (-44.4, 160.5, -198.9)
H18: at (2.949, -0.605, 0.088); force (170.7, 820.9, 284.3)
H19: at (-0.467, -0.889, 0.408); force (-98.2, 25.9, -18.4)
H20: at (0.767, -1.437, 1.465); force (26.1, 11.5, -98.8)
H21: at (0.468, 2.240, 2.125); force (-12.3, 77.8, 84.0)
H22: at (-0.553, 0.771, 2.551); force (-1.6, -37.7, 125.3)
H23: at (-1.818, 1.032, 0.381); force (-20.8, 32.2, 40.1)
H24: at (-2.804, 3.303, 0.769); force (-151.6, 22.0, 0.3)
H25: at (-1.556, 3.713, 1.901); force (93.2, 142.8, 246.1)
H26: at (-1.359, 2.960, -1.184); force (108.2, 20.0, 307.8)
H27: at (0.102, 3.541, -0.085); force (-58.6, -86.0, 56.0)